A distorted molecule: calculated positions (Å) and forces (eV/Å, ±0.009); atoms in the order of the SMILES, hydrogens last

## N#CCBr

Energy above the relaxed shape: 0.544 eV

N1: at (-1.235, -1.756, -0.115); force (-3.111, -4.861, -0.868)
C2: at (-0.612, -0.858, 0.090); force (3.462, 6.649, 0.867)
C3: at (0.114, 0.484, 0.225); force (2.126, -6.385, -0.980)
Br4: at (1.412, 0.503, -1.236); force (-0.138, 0.313, 0.115)
H5: at (0.690, 0.388, 1.100); force (0.503, 0.599, 1.108)
H6: at (-0.518, 1.229, 0.137); force (-2.842, 3.686, -0.244)